# Conformers (computed, isolated molecules, atoms numbered as in the SMILES, hydrogens last, ±0.1 kcal/mol)

## CC[C@]1(C)S[C@@H](CCl)[C@@H]1S

conformer,shape,energy above the lowest (kcal/mol)
1,C1-C2-C3-C4 60°; S5-C6-C7-Cl8 -70°; C6-C9-S10-H23 -57°,0.00
2,C1-C2-C3-C4 61°; S5-C6-C7-Cl8 174°; C6-C9-S10-H23 76°,0.40
3,C1-C2-C3-C4 62°; S5-C6-C7-Cl8 -68°; C6-C9-S10-H23 95°,1.25
4,C1-C2-C3-C4 171°; S5-C6-C7-Cl8 -70°; C6-C9-S10-H23 -59°,1.44
5,C1-C2-C3-C4 -47°; S5-C6-C7-Cl8 -70°; C6-C9-S10-H23 -58°,1.77

## CC[C@]1(/C=C/[C@H]2CC[C@H]3CCSC[C@@H]32)NCCC[C@H]2CCC[C@@H]21

conformer,shape,energy above the lowest (kcal/mol)
1,C1-C2-C3-C4 71°; C2-C3-C4-C5 15°; C4-C5-C6-C7 -112°; C8 on C9 equatorial; C6 on C14 equatorial,0.00
2,C1-C2-C3-C4 61°; C2-C3-C4-C5 -142°; C4-C5-C6-C7 124°; C8 on C9 equatorial; C6 on C14 equatorial,1.14
3,C1-C2-C3-C4 -179°; C2-C3-C4-C5 1°; C4-C5-C6-C7 4°; C8 on C9 equatorial; C6 on C14 equatorial,1.35
4,C1-C2-C3-C4 67°; C2-C3-C4-C5 13°; C4-C5-C6-C7 121°; C8 on C9 equatorial; C6 on C14 equatorial,1.98

## CC[C@]1(/C=C/[C@@H]2CC[C@H]3CCSC[C@H]32)NCCC[C@@H]2CCC[C@@H]21

conformer,shape,energy above the lowest (kcal/mol)
1,C1-C2-C3-C4 -63°; C2-C3-C4-C5 -68°; C4-C5-C6-C7 -124°,0.00
2,C1-C2-C3-C4 -62°; C2-C3-C4-C5 -67°; C4-C5-C6-C7 -122°,0.02
3,C1-C2-C3-C4 64°; C2-C3-C4-C5 21°; C4-C5-C6-C7 -126°,3.02
4,C1-C2-C3-C4 60°; C2-C3-C4-C5 -94°; C4-C5-C6-C7 -119°,3.34